Calculated proton affinities (gas phase, 298.15 K, machine-learned potential, ±0.4 kcal/mol)

CSC1CCCS1

ion formed: atom, proton affinity (kcal/mol)
- C[SH+]C1CCCS1: S, 204.9
- CSC1CCC[SH+]1: S, 203.8

CSC1CCCSC1

- CSC1CCC[SH+]C1: S, 208.1
- C[SH+]C1CCCSC1: S, 202.5